Calculated conformers (isolated molecules, atoms numbered as in the SMILES, hydrogens last, from a machine-learned potential, ±0.004 eV)

**CN(CF)[C@@]1(NN)C[C@@H]2S[C@@H](C(=O)Nc3ccc[nH]3)C[C@H]2[C@@H](Br)N1**

conformer,shape,relative energy (eV)
1,C1-N2-C3-F4 82°; C1-N2-C5-N6 -134°; N2-C5-N6-N7 174°; C5-N6-N7-H31 -42°; S10-C11-C12-O13 -164°; N2 on C5 axial; N6 on C5 equatorial; S10 on C9 equatorial; C20 on C21 equatorial; Br23 on C22 axial; hydrogen bond N19-H···O13 2.04 Å,0.000
2,C1-N2-C3-F4 -68°; C1-N2-C5-N6 -173°; N2-C5-N6-N7 57°; C5-N6-N7-H31 -88°; S10-C11-C12-O13 -168°; hydrogen bond N19-H···O13 2.03 Å,0.077
3,C1-N2-C3-F4 66°; C1-N2-C5-N6 -173°; N2-C5-N6-N7 -69°; C5-N6-N7-H31 -89°; S10-C11-C12-O13 96°; hydrogen bond N19-H···O13 2.03 Å,0.135
4,C1-N2-C3-F4 119°; C1-N2-C5-N6 -56°; N2-C5-N6-N7 -50°; C5-N6-N7-H31 -91°; S10-C11-C12-O13 92°; hydrogen bond N19-H···O13 2.03 Å,0.235
5,C1-N2-C3-F4 68°; C1-N2-C5-N6 167°; N2-C5-N6-N7 -48°; C5-N6-N7-H31 -92°; S10-C11-C12-O13 95°; hydrogen bond N7-H···N2 2.29 Å; hydrogen bond N19-H···O13 2.04 Å,0.306

**CN(CF)[C@@]1(NN)C[C@@H]2S[C@@H](C(=O)Nc3ccc[nH]3)C[C@H]2[C@H](Br)N1**

conformer,shape,relative energy (eV)
1,C1-N2-C3-F4 -63°; C1-N2-C5-N6 -53°; N2-C5-N6-N7 -49°; C5-N6-N7-H31 -92°; S10-C11-C12-O13 -164°; hydrogen bond N19-H···O13 2.03 Å,0.000
2,C1-N2-C3-F4 -76°; C1-N2-C5-N6 55°; N2-C5-N6-N7 -177°; C5-N6-N7-H31 -97°; S10-C11-C12-O13 -170°; N2 on C5 axial; N6 on C5 equatorial; S10 on C9 equatorial; C20 on C21 equatorial; Br23 on C22 equatorial; hydrogen bond N19-H···O13 2.04 Å,0.053
3,C1-N2-C3-F4 -79°; C1-N2-C5-N6 -76°; N2-C5-N6-N7 -48°; C5-N6-N7-H31 -87°; S10-C11-C12-O13 -166°; hydrogen bond N7-H···N2 2.28 Å; hydrogen bond N19-H···O13 2.03 Å,0.212
4,C1-N2-C3-F4 63°; C1-N2-C5-N6 -90°; N2-C5-N6-N7 58°; C5-N6-N7-H31 -90°; S10-C11-C12-O13 87°; hydrogen bond N19-H···O13 2.03 Å,0.237
5,C1-N2-C3-F4 -64°; C1-N2-C5-N6 -154°; N2-C5-N6-N7 176°; C5-N6-N7-H31 44°; S10-C11-C12-O13 86°; N2 on C5 axial; N6 on C5 equatorial; S10 on C9 equatorial; C20 on C21 equatorial; Br23 on C22 equatorial; hydrogen bond N7-H···N24 2.20 Å; hydrogen bond N19-H···O13 2.04 Å,0.308

**CN(CF)[C@@]1(NN)C[C@@H]2S[C@H](C(=O)Nc3ccc[nH]3)C[C@@H]2[C@H](Br)N1**

conformer,shape,relative energy (eV)
1,C1-N2-C3-F4 64°; C1-N2-C5-N6 145°; N2-C5-N6-N7 -59°; C5-N6-N7-H31 80°; S10-C11-C12-O13 147°; hydrogen bond N19-H···O13 2.03 Å,0.000
2,C1-N2-C3-F4 61°; C1-N2-C5-N6 -88°; N2-C5-N6-N7 61°; C5-N6-N7-H31 111°; S10-C11-C12-O13 141°; hydrogen bond N19-H···O13 2.04 Å,0.014
3,C1-N2-C3-F4 97°; C1-N2-C5-N6 93°; N2-C5-N6-N7 -72°; C5-N6-N7-H31 144°; S10-C11-C12-O13 136°; hydrogen bond N14-H···N24 1.88 Å; hydrogen bond N19-H···O13 2.03 Å,0.092
4,C1-N2-C3-F4 135°; C1-N2-C5-N6 -167°; N2-C5-N6-N7 -82°; C5-N6-N7-H31 -140°; S10-C11-C12-O13 141°; hydrogen bond N19-H···O13 2.04 Å,0.139
5,C1-N2-C3-F4 -71°; C1-N2-C5-N6 65°; N2-C5-N6-N7 69°; C5-N6-N7-H31 -169°; S10-C11-C12-O13 178°; hydrogen bond N19-H···O13 2.03 Å,0.161